# Geometry of C[S@@](=O)[C@H]1C[C@H]1OC(F)(F)F, C5H7F3O2S (calculated, isolated molecules, Å, at the energy minimum)

Rotational constants (GHz): 1.768, 0.604, 0.566

18
C[S@@](=O)[C@H]1C[C@H]1OC(F)(F)F C5H7F3O2S
C -1.9484 1.0317 1.1787
S -0.6019 1.9875 0.4694
O 0.5690 1.8424 1.3612
C -0.3283 0.9559 -0.9819
C 1.1106 0.6207 -1.2729
C 0.1443 -0.4594 -0.9218
O 0.1976 -1.0569 0.3551
C 1.1141 -2.0327 0.4868
F 2.3634 -1.5953 0.3488
F 0.9799 -2.5532 1.6911
F 0.9433 -3.0061 -0.4166
H -2.2890 1.5733 2.0575
H -1.5786 0.0477 1.4495
H -2.7520 0.9668 0.4462
H -0.9897 1.2233 -1.7947
H 1.4779 0.6830 -2.2850
H 1.7899 0.9060 -0.4803
H -0.2018 -1.1346 -1.6911